Reaction thermochemistry (computed, gas phase, 298.15 K, ±0.03 eV)

reaction	type	ΔH (eV)
O=CCC(=O)OO[N+](=O)[O-] + hydrogen peroxide (OO) -> O=C(O)CC(=O)OO[N+](=O)[O-] + water (O)	oxidation of the C(=O)-H group with hydrogen peroxide	-3.800
O=CCC(=O)OO[N+](=O)[O-] + methanol (CO) -> COC(O)CC(=O)OO[N+](=O)[O-]	addition of methanol to the carbonyl group	-0.706
O=CCC(=O)OO[N+](=O)[O-] + chlorine (ClCl) -> O=CC(Cl)C(=O)OO[N+](=O)[O-] + hydrogen chloride (Cl)	chlorination of a saturated carbon	-0.932
O=CCC(=O)OO[N+](=O)[O-] + hydrogen ([H][H]) -> O=C(CCO)OO[N+](=O)[O-]	hydrogenation of the C=O bond	-0.948
O=CCC(=O)OO[N+](=O)[O-] + methylamine (CN) -> CN=CCC(=O)OO[N+](=O)[O-] + water (O)	imine formation with methylamine	-0.300
O=CCC(=O)OO[N+](=O)[O-] + methane (C) -> propanal (CCC=O) + O=COO[N+](=O)[O-]	exchange of groups with methane	0.292
O=CCC(=O)OO[N+](=O)[O-] + water (O) -> O=C(CC(O)O)OO[N+](=O)[O-]	hydration of the carbonyl group	-0.494
O=CCC(=O)OO[N+](=O)[O-] + hydrogen cyanide (C#N) -> N#CC(O)CC(=O)OO[N+](=O)[O-]	addition of hydrogen cyanide to the carbonyl group	-0.652
NC(=O)c1ccc(Br)o1 + chlorine (ClCl) -> NC(=O)c1cc(Cl)c(Br)o1 + hydrogen chloride (Cl)	chlorination of the aromatic ring	-1.090
NC(=O)c1ccc(Br)o1 + methane (C) -> Cc1ccc(Br)o1 + formamide (NC=O)	exchange of groups with methane	0.328
NC(=O)c1ccc(Br)o1 + chlorine (ClCl) -> NC(=O)c1oc(Br)cc1Cl + hydrogen chloride (Cl)	chlorination of the aromatic ring	-1.032
NC(=O)c1ccc(Br)o1 + water (O) -> ammonia (N) + O=C(O)c1ccc(Br)o1	hydrolysis of the C(=O)-N bond	0.157
NC(=O)c1ccc(Br)o1 + nitric acid (O[N+](=O)[O-]) -> NC(=O)c1oc(Br)cc1[N+](=O)[O-] + water (O)	nitration of the aromatic ring with nitric acid	-0.933
NC(=O)c1ccc(Br)o1 + hydrogen chloride (Cl) -> NC(=O)c1ccc(Cl)o1 + hydrogen bromide (Br)	exchange of bromine for chlorine	0.031
NC(=O)c1ccc(Br)o1 + nitric acid (O[N+](=O)[O-]) -> NC(=O)c1cc([N+](=O)[O-])c(Br)o1 + water (O)	nitration of the aromatic ring with nitric acid	-0.999
CC(C)(C)C1CCC(=O)C(N)C1 + methane (C) -> ethane (CC) + CC(C)C1CCC(=O)C(N)C1	exchange of groups with methane	0.170
CC(C)(C)C1CCC(=O)C(N)C1 + methylamine (CN) -> CN=C1CCC(C(C)(C)C)CC1N + water (O)	imine formation with methylamine	0.043
CC(C)(C)C1CCC(=O)C(N)C1 + hydroxylamine (NO) -> CC(C)(C)C1CCC(=NO)C(N)C1 + water (O)	oxime formation	-0.444
CC(C)(C)C1CCC(=O)C(N)C1 + hydrogen ([H][H]) -> CC(C)(C)C1CCC(O)C(N)C1	hydrogenation of the C=O bond	-0.747
CC(C)(C)C1CCC(=O)C(N)C1 + hydrogen cyanide (C#N) -> CC(C)(C)C1CCC(O)(C#N)C(N)C1	addition of hydrogen cyanide to the carbonyl group	-0.589
CC(C)(C)C1CCC(=O)C(N)C1 + chlorine (ClCl) -> CC(C)(C)C1CCC(=O)C(N)C1Cl + hydrogen chloride (Cl)	chlorination of a saturated carbon	-1.299
CC(C)(C)C1CCC(=O)C(N)C1 + methanol (CO) -> COC1(O)CCC(C(C)(C)C)CC1N	addition of methanol to the carbonyl group	-0.601
CC(C)(C)C1CCC(=O)C(N)C1 + chlorine (ClCl) -> CC(C)(C)C1(Cl)CCC(=O)C(N)C1 + hydrogen chloride (Cl)	chlorination of a saturated carbon	-1.367
COC(=O)COC[N+](=O)[O-] + methane (C) -> methyl acetate (COC(C)=O) + COC[N+](=O)[O-]	exchange of groups with methane	0.183
COC(=O)COC[N+](=O)[O-] + chlorine (ClCl) -> O=C(COC[N+](=O)[O-])OCCl + hydrogen chloride (Cl)	chlorination of a saturated carbon	-1.114
COC(=O)COC[N+](=O)[O-] + methane (C) -> CCOC[N+](=O)[O-] + methyl formate (COC=O)	exchange of groups with methane	0.246
COC(=O)COC[N+](=O)[O-] + water (O) -> methanol (CO) + O=C(O)COC[N+](=O)[O-]	hydrolysis of the C(=O)-O bond	0.231
COC(=O)COC[N+](=O)[O-] + chlorine (ClCl) -> COC(=O)C(Cl)OC[N+](=O)[O-] + hydrogen chloride (Cl)	chlorination of a saturated carbon	-1.162
COC(=O)COC[N+](=O)[O-] + 3 hydrogen ([H][H]) -> COC(=O)COCN + 2 water (O)	reduction of the nitro group with hydrogen	-4.690